Calculated reaction enthalpies from bond strengths (isolated molecules, 298.15 K, bond dissociation enthalpies in kcal/mol, from a machine-learned potential, ±0.5 kcal/mol):

CCN(C)C=O + chlorine (ClCl) -> CC(Cl)N(C)C=O + hydrogen chloride (Cl): ΔH -31.9 kcal/mol
  broken: C-H in CCN(C)C=O 93.3, Cl-Cl in chlorine (ClCl) 57.8
  formed: C-Cl in CC(Cl)N(C)C=O 80.0, H-Cl in hydrogen chloride (Cl) 103.0

CC(=O)CC(O)COO + hydrogen sulfide (S) -> CC(=O)S + CC(O)COO: ΔH -0.1 kcal/mol
  broken: C-C in CC(=O)CC(O)COO 85.8, S-H in hydrogen sulfide (S) 90.9
  formed: C-S in CC(=O)S 74.1, C-H in CC(O)COO 102.7

C=Cc1ccoc1 + hydrogen chloride (Cl) -> C=Cc1coc(Cl)c1 + hydrogen ([H][H]): ΔH 17.6 kcal/mol
  broken: C-H in C=Cc1ccoc1 119.8, Cl-H in hydrogen chloride (Cl) 103.0
  formed: C-Cl in C=Cc1coc(Cl)c1 101.1, H-H in hydrogen ([H][H]) 104.1